# Bond lengths and angles (calculated, gas phase, atoms numbered as in the SMILES, hydrogens last)

## C[C@]1(CN)CO[C@H]2O[C@@H]([Si](C)(C)C)[C@@H](C=O)C[C@@H]21

| bond | length (Å) |
| --- | --- |
| C1-C2 | 1.525 |
| C2-C3 | 1.529 |
| C3-N4 | 1.459 |
| C2-C5 | 1.539 |
| C5-O6 | 1.445 |
| O6-C7 | 1.393 |
| C7-O8 | 1.413 |
| O8-C9 | 1.436 |
| C9-Si10 | 1.904 |
| Si10-C11 | 1.865 |
| Si10-C12 | 1.863 |
| Si10-C13 | 1.871 |
| C9-C14 | 1.549 |
| C14-C15 | 1.510 |
| C15=O16 | 1.209 |
| C14-C17 | 1.535 |
| C17-C18 | 1.515 |
| C18-C2 | 1.523 |
| C18-C7 | 1.507 |
| C1-H19 | 1.091 |
| C1-H20 | 1.090 |
| C1-H21 | 1.091 |
| C3-H22 | 1.098 |
| C3-H23 | 1.093 |
| N4-H24 | 1.010 |
| N4-H25 | 1.013 |
| C5-H26 | 1.090 |
| C5-H27 | 1.090 |
| C7-H28 | 1.103 |
| C9-H29 | 1.104 |
| C11-H30 | 1.090 |
| C11-H31 | 1.091 |
| C11-H32 | 1.090 |
| C12-H33 | 1.091 |
| C12-H34 | 1.090 |
| C12-H35 | 1.091 |
| C13-H36 | 1.091 |
| C13-H37 | 1.092 |
| C13-H38 | 1.091 |
| C14-H39 | 1.098 |
| C15-H40 | 1.104 |
| C17-H41 | 1.092 |
| C17-H42 | 1.091 |
| C18-H43 | 1.092 |

| angle | value (degrees) |
| --- | --- |
| C1-C2-C3 | 109.1 |
| C1-C2-C5 | 111.3 |
| C1-C2-C18 | 113.0 |
| C3-C2-C5 | 112.6 |
| C3-C2-C18 | 112.7 |
| C5-C2-C18 | 97.8 |
| C2-C3-N4 | 112.5 |
| C2-C5-O6 | 107.2 |
| C5-O6-C7 | 108.6 |
| O6-C7-O8 | 111.4 |
| O6-C7-C18 | 106.2 |
| O8-C7-C18 | 109.7 |
| C7-O8-C9 | 108.4 |
| O8-C9-Si10 | 105.1 |

## C[C@]1(CN)OC[C@H]2CCC[C@H]2SC[C@H]1C#N

| bond | length (Å) |
| --- | --- |
| C1-C2 | 1.519 |
| C2-C3 | 1.533 |
| C3-N4 | 1.464 |
| C2-O5 | 1.415 |
| O5-C6 | 1.425 |
| C6-C7 | 1.504 |
| C7-C8 | 1.524 |
| C8-C9 | 1.526 |
| C9-C10 | 1.537 |
| C10-C11 | 1.553 |
| C11-S12 | 1.819 |
| S12-C13 | 1.810 |
| C13-C14 | 1.541 |
| C14-C15 | 1.466 |
| C15#N16 | 1.157 |
| C14-C2 | 1.561 |
| C11-C7 | 1.543 |
| C1-H17 | 1.089 |
| C1-H18 | 1.088 |
| C1-H19 | 1.088 |
| C3-H20 | 1.092 |
| C3-H21 | 1.090 |
| N4-H22 | 1.009 |
| N4-H23 | 1.011 |
| C6-H24 | 1.091 |
| C6-H25 | 1.094 |
| C7-H26 | 1.096 |
| C8-H27 | 1.094 |
| C8-H28 | 1.089 |
| C9-H29 | 1.091 |
| C9-H30 | 1.088 |
| C10-H31 | 1.091 |
| C10-H32 | 1.088 |
| C11-H33 | 1.088 |
| C13-H34 | 1.089 |
| C13-H35 | 1.089 |
| C14-H36 | 1.093 |

| angle | value (degrees) |
| --- | --- |
| C1-C2-C3 | 109.8 |
| C1-C2-O5 | 104.8 |
| C1-C2-C14 | 108.1 |
| C3-C2-O5 | 110.6 |
| C3-C2-C14 | 111.6 |
| O5-C2-C14 | 111.7 |
| C2-C3-N4 | 111.3 |
| C2-O5-C6 | 117.5 |
| O5-C6-C7 | 107.0 |
| C6-C7-C8 | 114.9 |
| C6-C7-C11 | 114.5 |
| C8-C7-C11 | 104.0 |
| C7-C8-C9 | 102.2 |
| C8-C9-C10 | 103.9 |

## C[C@]1(CN)OC[C@H]2CCC[C@H]2SC[C@@H]1C#N

| bond | length (Å) |
| --- | --- |
| C1-C2 | 1.523 |
| C2-C3 | 1.529 |
| C3-N4 | 1.455 |
| C2-O5 | 1.425 |
| O5-C6 | 1.418 |
| C6-C7 | 1.516 |
| C7-C8 | 1.532 |
| C8-C9 | 1.545 |
| C9-C10 | 1.543 |
| C10-C11 | 1.532 |
| C11-S12 | 1.816 |
| S12-C13 | 1.811 |
| C13-C14 | 1.539 |
| C14-C15 | 1.467 |
| C15#N16 | 1.157 |
| C14-C2 | 1.549 |
| C11-C7 | 1.532 |
| C1-H17 | 1.089 |
| C1-H18 | 1.089 |
| C1-H19 | 1.089 |
| C3-H20 | 1.096 |
| C3-H21 | 1.091 |
| N4-H22 | 1.010 |
| N4-H23 | 1.011 |
| C6-H24 | 1.094 |
| C6-H25 | 1.090 |
| C7-H26 | 1.098 |
| C8-H27 | 1.089 |
| C8-H28 | 1.088 |
| C9-H29 | 1.089 |
| C9-H30 | 1.088 |
| C10-H31 | 1.091 |
| C10-H32 | 1.089 |
| C11-H33 | 1.091 |
| C13-H34 | 1.090 |
| C13-H35 | 1.088 |
| C14-H36 | 1.092 |

| angle | value (degrees) |
| --- | --- |
| C1-C2-C3 | 108.6 |
| C1-C2-O5 | 113.9 |
| C1-C2-C14 | 112.5 |
| C3-C2-O5 | 104.3 |
| C3-C2-C14 | 109.1 |
| O5-C2-C14 | 108.0 |
| C2-C3-N4 | 110.6 |
| C2-O5-C6 | 120.5 |
| O5-C6-C7 | 111.0 |
| C6-C7-C8 | 115.5 |
| C6-C7-C11 | 117.6 |
| C8-C7-C11 | 104.1 |
| C7-C8-C9 | 105.1 |
| C8-C9-C10 | 105.8 |

## C[C@]1(CN)OC[C@@H]2CCC[C@H]2SC[C@H]1C#N

| bond | length (Å) |
| --- | --- |
| C1-C2 | 1.519 |
| C2-C3 | 1.535 |
| C3-N4 | 1.464 |
| C2-O5 | 1.418 |
| O5-C6 | 1.425 |
| C6-C7 | 1.513 |
| C7-C8 | 1.527 |
| C8-C9 | 1.548 |
| C9-C10 | 1.550 |
| C10-C11 | 1.526 |
| C11-S12 | 1.804 |
| S12-C13 | 1.809 |
| C13-C14 | 1.542 |
| C14-C15 | 1.467 |
| C15#N16 | 1.157 |
| C14-C2 | 1.564 |
| C11-C7 | 1.525 |
| C1-H17 | 1.088 |
| C1-H18 | 1.088 |
| C1-H19 | 1.088 |
| C3-H20 | 1.090 |
| C3-H21 | 1.092 |
| N4-H22 | 1.009 |
| N4-H23 | 1.011 |
| C6-H24 | 1.093 |
| C6-H25 | 1.089 |
| C7-H26 | 1.096 |
| C8-H27 | 1.089 |
| C8-H28 | 1.091 |
| C9-H29 | 1.089 |
| C9-H30 | 1.088 |
| C10-H31 | 1.088 |
| C10-H32 | 1.091 |
| C11-H33 | 1.091 |
| C13-H34 | 1.088 |
| C13-H35 | 1.090 |
| C14-H36 | 1.093 |

| angle | value (degrees) |
| --- | --- |
| C1-C2-C3 | 109.5 |
| C1-C2-O5 | 104.6 |
| C1-C2-C14 | 108.1 |
| C3-C2-O5 | 109.9 |
| C3-C2-C14 | 110.7 |
| O5-C2-C14 | 113.7 |
| C2-C3-N4 | 111.6 |
| C2-O5-C6 | 117.5 |
| O5-C6-C7 | 109.1 |
| C6-C7-C8 | 117.8 |
| C6-C7-C11 | 113.2 |
| C8-C7-C11 | 101.0 |
| C7-C8-C9 | 104.0 |
| C8-C9-C10 | 105.9 |